# Bond lengths and angles (computed, isolated molecules, atoms numbered as in the SMILES, hydrogens last)

## C=C/C=C(/C(=O)C(C)(C)C)C(F)F

{"bond": "C1=C2", "length_angstrom": 1.340}
{"bond": "C2-C3", "length_angstrom": 1.451}
{"bond": "C3=C4", "length_angstrom": 1.348}
{"bond": "C4-C5", "length_angstrom": 1.494}
{"bond": "C5=O6", "length_angstrom": 1.219}
{"bond": "C5-C7", "length_angstrom": 1.536}
{"bond": "C7-C8", "length_angstrom": 1.529}
{"bond": "C7-C9", "length_angstrom": 1.535}
{"bond": "C7-C10", "length_angstrom": 1.532}
{"bond": "C4-C11", "length_angstrom": 1.507}
{"bond": "C11-F12", "length_angstrom": 1.363}
{"bond": "C11-F13", "length_angstrom": 1.366}

{"angle": "C1-C2-C3", "value_degrees": 120.8}
{"angle": "C2-C3-C4", "value_degrees": 126.5}
{"angle": "C3-C4-C5", "value_degrees": 124.9}
{"angle": "C3-C4-C11", "value_degrees": 120.8}
{"angle": "C5-C4-C11", "value_degrees": 114.2}
{"angle": "C4-C5-O6", "value_degrees": 117.3}
{"angle": "C4-C5-C7", "value_degrees": 123.0}
{"angle": "O6-C5-C7", "value_degrees": 119.6}
{"angle": "C5-C7-C8", "value_degrees": 107.7}
{"angle": "C5-C7-C9", "value_degrees": 110.0}
{"angle": "C5-C7-C10", "value_degrees": 111.7}
{"angle": "C8-C7-C9", "value_degrees": 107.8}
{"angle": "C8-C7-C10", "value_degrees": 108.2}
{"angle": "C9-C7-C10", "value_degrees": 111.3}

## C=C/C=C(\C(=O)C(C)(C)C)C(F)F

{"bond": "C1=C2", "length_angstrom": 1.338}
{"bond": "C2-C3", "length_angstrom": 1.452}
{"bond": "C3=C4", "length_angstrom": 1.339}
{"bond": "C4-C5", "length_angstrom": 1.507}
{"bond": "C5=O6", "length_angstrom": 1.214}
{"bond": "C5-C7", "length_angstrom": 1.532}
{"bond": "C7-C8", "length_angstrom": 1.525}
{"bond": "C7-C9", "length_angstrom": 1.529}
{"bond": "C7-C10", "length_angstrom": 1.535}
{"bond": "C4-C11", "length_angstrom": 1.497}
{"bond": "C11-F12", "length_angstrom": 1.352}
{"bond": "C11-F13", "length_angstrom": 1.369}

{"angle": "C1-C2-C3", "value_degrees": 122.5}
{"angle": "C2-C3-C4", "value_degrees": 124.7}
{"angle": "C3-C4-C5", "value_degrees": 124.6}
{"angle": "C3-C4-C11", "value_degrees": 121.9}
{"angle": "C5-C4-C11", "value_degrees": 113.2}
{"angle": "C4-C5-O6", "value_degrees": 117.7}
{"angle": "C4-C5-C7", "value_degrees": 121.4}
{"angle": "O6-C5-C7", "value_degrees": 120.8}
{"angle": "C5-C7-C8", "value_degrees": 113.1}
{"angle": "C5-C7-C9", "value_degrees": 108.6}
{"angle": "C5-C7-C10", "value_degrees": 105.7}
{"angle": "C8-C7-C9", "value_degrees": 110.7}
{"angle": "C8-C7-C10", "value_degrees": 109.5}
{"angle": "C9-C7-C10", "value_degrees": 109.1}

## C=C/C=C(/C(=O)C(C)(C)C)N(C)C

{"bond": "C1=C2", "length_angstrom": 1.340}
{"bond": "C2-C3", "length_angstrom": 1.448}
{"bond": "C3=C4", "length_angstrom": 1.350}
{"bond": "C4-C5", "length_angstrom": 1.504}
{"bond": "C5=O6", "length_angstrom": 1.218}
{"bond": "C5-C7", "length_angstrom": 1.537}
{"bond": "C7-C8", "length_angstrom": 1.534}
{"bond": "C7-C9", "length_angstrom": 1.530}
{"bond": "C7-C10", "length_angstrom": 1.530}
{"bond": "C4-N11", "length_angstrom": 1.414}
{"bond": "N11-C12", "length_angstrom": 1.455}
{"bond": "N11-C13", "length_angstrom": 1.458}

{"angle": "C1-C2-C3", "value_degrees": 122.8}
{"angle": "C2-C3-C4", "value_degrees": 124.2}
{"angle": "C3-C4-C5", "value_degrees": 121.6}
{"angle": "C3-C4-N11", "value_degrees": 120.2}
{"angle": "C5-C4-N11", "value_degrees": 117.8}
{"angle": "C4-C5-O6", "value_degrees": 117.3}
{"angle": "C4-C5-C7", "value_degrees": 122.8}
{"angle": "O6-C5-C7", "value_degrees": 119.9}
{"angle": "C5-C7-C8", "value_degrees": 108.9}
{"angle": "C5-C7-C9", "value_degrees": 107.6}
{"angle": "C5-C7-C10", "value_degrees": 112.6}
{"angle": "C8-C7-C9", "value_degrees": 108.2}
{"angle": "C8-C7-C10", "value_degrees": 110.8}
{"angle": "C9-C7-C10", "value_degrees": 108.6}

## C=C/C=C(/C(=O)C(C)(C)C)P(C)C

{"bond": "C1=C2", "length_angstrom": 1.339}
{"bond": "C2-C3", "length_angstrom": 1.452}
{"bond": "C3=C4", "length_angstrom": 1.349}
{"bond": "C4-C5", "length_angstrom": 1.499}
{"bond": "C5=O6", "length_angstrom": 1.216}
{"bond": "C5-C7", "length_angstrom": 1.537}
{"bond": "C7-C8", "length_angstrom": 1.527}
{"bond": "C7-C9", "length_angstrom": 1.529}
{"bond": "C7-C10", "length_angstrom": 1.534}
{"bond": "C4-P11", "length_angstrom": 1.837}
{"bond": "P11-C12", "length_angstrom": 1.838}
{"bond": "P11-C13", "length_angstrom": 1.838}

{"angle": "C1-C2-C3", "value_degrees": 122.3}
{"angle": "C2-C3-C4", "value_degrees": 126.1}
{"angle": "C3-C4-C5", "value_degrees": 119.7}
{"angle": "C3-C4-P11", "value_degrees": 121.5}
{"angle": "C5-C4-P11", "value_degrees": 118.6}
{"angle": "C4-C5-O6", "value_degrees": 119.4}
{"angle": "C4-C5-C7", "value_degrees": 120.7}
{"angle": "O6-C5-C7", "value_degrees": 119.9}
{"angle": "C5-C7-C8", "value_degrees": 112.9}
{"angle": "C5-C7-C9", "value_degrees": 107.9}
{"angle": "C5-C7-C10", "value_degrees": 107.4}
{"angle": "C8-C7-C9", "value_degrees": 109.6}
{"angle": "C8-C7-C10", "value_degrees": 110.0}
{"angle": "C9-C7-C10", "value_degrees": 109.0}